Isomers (calculated, isolated molecules, 298.15 K)

**C8H11NO5S (±1 kJ/mol)**

isomer	ΔH relative to the lowest isomer listed (kJ/mol)
CC(=O)C[C@@H]1C(=O)NC(=O)[C@@H]1S(C)(=O)=O	7.3
CC(=O)C[C@@H]1C(=O)NC(=O)[C@H]1S(C)(=O)=O	0.0

**C16H23NO2 (±3 kJ/mol)**

isomer	ΔH relative to the lowest isomer listed (kJ/mol)
COc1ncccc1CC[C@@H]1CC[C@H]2CC[C@H]2OC1	188.1
C=C[C@@H]1CCC[C@@H]2[C@H]([C@H](O)c3ccc[nH]3)CCO[C@@H]21	142.5
c1ccc(CO[C@@H]2CC[C@@H]3OCNCC[C@H]3C2)cc1	135.6
CO[C@H]1CC[C@H](Oc2cccc3c2CCNC3)CC1	129.9
O[C@@H](c1ccccc1)[C@H]1CCN[C@@H]2COCC[C@H]2C1	126.3
CCO[C@@H]1CCc2cnc(OC3CCCCC3)cc21	82.1
CC[C@@H](CC1CCOCC1)c1ccccc1C(N)=O	24.1
O=C(N[C@@H](CO)Cc1ccccc1)C1CCCCC1	0.0

**C15H23N3O3S (±1.3 kJ/mol)**

isomer	ΔH relative to the lowest isomer listed (kJ/mol)
C#C[C@@H]1CC[C@@H](NC#C[C@H]2CCCCCO[C@@H]2S(N)(=O)=O)N1	16.7
C#C[C@@H]1CC[C@@H](NC#C[C@H]2CCCCCO[C@H]2S(N)(=O)=O)N1	4.3
C#C[C@@H]1CC[C@@H](NC#C[C@@H]2CCCCCO[C@H]2S(N)(=O)=O)N1	2.0
C#C[C@@H]1CC[C@@H](NC#C[C@@H]2CCCCCO[C@@H]2S(N)(=O)=O)N1	0.0

**C12H12O3S (±1.1 kJ/mol)**

isomer	ΔH relative to the lowest isomer listed (kJ/mol)
C=C/C=C(/C(=O)Oc1ccccc1)[S@@](C)=O	6.7
C=C/C=C(\C(=O)Oc1ccccc1)[S@@](C)=O	0.0